Computed bond strengths (gas phase, 298.15 K, ±3 kJ/mol):

**Nc1ccc(COCC2CCC2)cc1**

bond	radicals formed	bond dissociation enthalpy (kJ/mol)
C-N	[NH2] + [c]1ccc(COCC2CCC2)cc1	435
C-C	Nc1cc[c]cc1 + [CH2]OCC1CCC1	420
C-O	[CH2]c1ccc(N)cc1 + [O]CC1CCC1	301
C-O	Nc1ccc(C[O])cc1 + [CH2]C1CCC1	357
C-C	[CH2]OCc1ccc(N)cc1 + [CH]1CCC1	368
N-H	[NH]c1ccc(COCC2CCC2)cc1 + [H]	378
C-H	Nc1[c]cc(COCC2CCC2)cc1 + [H]	473
C-H	Nc1c[c]c(COCC2CCC2)cc1 + [H]	470
C-H	Nc1ccc([CH]OCC2CCC2)cc1 + [H]	351
C-H	Nc1ccc(CO[CH]C2CCC2)cc1 + [H]	393
C-H	Nc1ccc(COC[C]2CCC2)cc1 + [H]	416
C-H	Nc1ccc(COCC2[CH]CC2)cc1 + [H]	419
C-H	Nc1ccc(COCC2C[CH]C2)cc1 + [H]	418

**O=C(Nc1c[nH]c(O)n1)NC12CCCCCC1CCCC2**

bond	radicals formed	bond dissociation enthalpy (kJ/mol)
C-N	O=[C]NC12CCCCCC1CCCC2 + [NH]c1c[nH]c(O)n1	316
C-N	[NH]C(=O)NC12CCCCCC1CCCC2 + Oc1n[c]c[nH]1	473
C-O	O=C(Nc1c[nH][c]n1)NC12CCCCCC1CCCC2 + [OH]	496
C-N	O=[C]Nc1c[nH]c(O)n1 + [NH]C12CCCCCC1CCCC2	389
C-N	[NH]C(=O)Nc1c[nH]c(O)n1 + C1CC[C]2CCCCC2CC1	347
N-H	O=C([N]c1c[nH]c(O)n1)NC12CCCCCC1CCCC2 + [H]	356
C-H	O=C(Nc1[c][nH]c(O)n1)NC12CCCCCC1CCCC2 + [H]	449
N-H	O=C(NC1=C[N]C(O)=N1)NC12CCCCCC1CCCC2 + [H]	326
O-H	[O]c1nc(NC(=O)NC23CCCCCC2CCCC3)c[nH]1 + [H]	292
N-H	O=C([N]C12CCCCCC1CCCC2)Nc1c[nH]c(O)n1 + [H]	417
C-H	O=C(Nc1c[nH]c(O)n1)NC12[CH]CCCCC1CCCC2 + [H]	403
C-H	O=C(Nc1c[nH]c(O)n1)NC12C[CH]CCCC1CCCC2 + [H]	407
C-H	O=C(Nc1c[nH]c(O)n1)NC12CC[CH]CCC1CCCC2 + [H]	399
C-H	O=C(Nc1c[nH]c(O)n1)NC12CCC[CH]CC1CCCC2 + [H]	397
C-H	O=C(Nc1c[nH]c(O)n1)NC12CCCC[CH]C1CCCC2 + [H]	392
C-H	O=C(Nc1c[nH]c(O)n1)NC12CCCCC[C]1CCCC2 + [H]	401
C-H	O=C(Nc1c[nH]c(O)n1)NC12CCC[CH]C1CCCCC2 + [H]	408
C-H	O=C(Nc1c[nH]c(O)n1)NC12CC[CH]CC1CCCCC2 + [H]	411
C-H	O=C(Nc1c[nH]c(O)n1)NC12C[CH]CCC1CCCCC2 + [H]	411
C-H	O=C(Nc1c[nH]c(O)n1)NC12[CH]CCCC1CCCCC2 + [H]	419